## Conformers, calculated (isolated molecules, atoms numbered as in the SMILES, hydrogens last, from a machine-learned potential, ±0.4 kJ/mol)

### O=C(O)C[C@@H](O)[C@@H](O)CB(O)O

| conformer | shape | ΔE (kJ/mol) |
| --- | --- | --- |
| 1 | O1-C2-O3-H13 -1°; O1-C2-C4-C5 -18°; C2-C4-C5-O6 64°; C4-C5-O6-H17 -60°; C4-C5-C7-O8 -175°; hydrogen bond O6-H···O1 2.06 Å; hydrogen bond O8-H···O6 2.05 Å | 0.0 |
| 2 | O1-C2-O3-H13 -1°; O1-C2-C4-C5 -13°; C2-C4-C5-O6 62°; C4-C5-O6-H17 -60°; C4-C5-C7-O8 63°; hydrogen bond O6-H···O1 2.08 Å | 7.0 |
| 3 | O1-C2-O3-H13 -1°; O1-C2-C4-C5 -94°; C2-C4-C5-O6 -76°; C4-C5-O6-H17 49°; C4-C5-C7-O8 47°; hydrogen bond O8-H···O1 2.11 Å; hydrogen bond O11-H···O8 1.92 Å | 11.9 |
| 4 | O1-C2-O3-H13 0°; O1-C2-C4-C5 78°; C2-C4-C5-O6 179°; C4-C5-O6-H17 167°; C4-C5-C7-O8 -179°; hydrogen bond O6-H···O8 2.28 Å; hydrogen bond O12-H···O1 1.94 Å | 15.7 |
| 5 | O1-C2-O3-H13 1°; O1-C2-C4-C5 20°; C2-C4-C5-O6 -57°; C4-C5-O6-H17 54°; C4-C5-C7-O8 56°; hydrogen bond O6-H···O1 1.99 Å | 17.8 |

### O=C(O)C[C@@H](O)[C@H](O)CB(O)O

| conformer | shape | ΔE (kJ/mol) |
| --- | --- | --- |
| 1 | O1-C2-O3-H13 -1°; O1-C2-C4-C5 -8°; C2-C4-C5-O6 59°; C4-C5-O6-H17 -64°; C4-C5-C7-O8 -175°; hydrogen bond O6-H···O1 2.06 Å; hydrogen bond O8-H···O6 2.11 Å; hydrogen bond O11-H···O8 1.93 Å | 0.0 |
| 2 | O1-C2-O3-H13 -1°; O1-C2-C4-C5 -13°; C2-C4-C5-O6 62°; C4-C5-O6-H17 -61°; C4-C5-C7-O8 -52°; hydrogen bond O6-H···O1 2.08 Å; hydrogen bond O11-H···O8 2.03 Å | 17.3 |
| 3 | O1-C2-O3-H13 -2°; O1-C2-C4-C5 113°; C2-C4-C5-O6 -58°; C4-C5-O6-H17 172°; C4-C5-C7-O8 179°; hydrogen bond O6-H···O8 2.17 Å; hydrogen bond O8-H···O11 2.08 Å | 27.4 |
| 4 | O1-C2-O3-H13 -1°; O1-C2-C4-C5 126°; C2-C4-C5-O6 76°; C4-C5-O6-H17 -53°; C4-C5-C7-O8 63° | 36.3 |
| 5 | O1-C2-O3-H13 -5°; O1-C2-C4-C5 116°; C2-C4-C5-O6 -180°; C4-C5-O6-H17 171°; C4-C5-C7-O8 69° | 38.2 |

### O=C(O)C[C@@H](O)[C@@H](O)CBr

| conformer | shape | ΔE (kJ/mol) |
| --- | --- | --- |
| 1 | O1-C2-O3-H11 -1°; O1-C2-C4-C5 -12°; C2-C4-C5-O6 61°; C4-C5-O6-H15 -60°; C4-C5-C7-O8 58°; hydrogen bond O6-H···O1 2.06 Å | 0.0 |
| 2 | O1-C2-O3-H11 -1°; O1-C2-C4-C5 15°; C2-C4-C5-O6 -48°; C4-C5-O6-H15 45°; C4-C5-C7-O8 -180°; hydrogen bond O6-H···O1 1.90 Å; hydrogen bond O8-H···O6 2.09 Å | 11.5 |
| 3 | O1-C2-O3-H11 0°; O1-C2-C4-C5 137°; C2-C4-C5-O6 74°; C4-C5-O6-H15 -56°; C4-C5-C7-O8 59° | 11.8 |
| 4 | O1-C2-O3-H11 0°; O1-C2-C4-C5 139°; C2-C4-C5-O6 72°; C4-C5-O6-H15 -54°; C4-C5-C7-O8 60° | 12.0 |
| 5 | O1-C2-O3-H11 -1°; O1-C2-C4-C5 -6°; C2-C4-C5-O6 152°; C4-C5-O6-H15 79°; C4-C5-C7-O8 -64°; hydrogen bond O6-H···O8 2.19 Å | 12.3 |

### O=C(O)C[C@@H](O)[C@H](O)CBr

| conformer | shape | ΔE (kJ/mol) |
| --- | --- | --- |
| 1 | O1-C2-O3-H11 -1°; O1-C2-C4-C5 -17°; C2-C4-C5-O6 59°; C4-C5-O6-H15 -57°; C4-C5-C7-O8 -67°; hydrogen bond O6-H···O1 2.00 Å; hydrogen bond O8-H···O6 2.14 Å | 0.0 |
| 2 | O1-C2-O3-H11 -1°; O1-C2-C4-C5 -13°; C2-C4-C5-O6 64°; C4-C5-O6-H15 -63°; C4-C5-C7-O8 59°; hydrogen bond O6-H···O1 2.10 Å | 5.8 |
| 3 | O1-C2-O3-H11 -1°; O1-C2-C4-C5 -8°; C2-C4-C5-O6 59°; C4-C5-O6-H15 -65°; C4-C5-C7-O8 179°; hydrogen bond O6-H···O1 2.07 Å; hydrogen bond O8-H···O6 2.19 Å | 7.6 |
| 4 | O1-C2-O3-H11 -1°; O1-C2-C4-C5 -28°; C2-C4-C5-O6 -63°; C4-C5-O6-H15 104°; C4-C5-C7-O8 -90°; hydrogen bond O6-H···O8 2.03 Å; hydrogen bond O8-H···O1 1.82 Å | 7.9 |
| 5 | O1-C2-O3-H11 -1°; O1-C2-C4-C5 -15°; C2-C4-C5-O6 59°; C4-C5-O6-H15 -56°; C4-C5-C7-O8 -62°; hydrogen bond O6-H···O1 2.00 Å | 8.6 |

### O=C(O)C[C@@H](O)[C@H](O)CC(F)F

| conformer | shape | ΔE (kJ/mol) |
| --- | --- | --- |
| 1 | O1-C2-O3-H13 0°; O1-C2-C4-C5 -5°; C2-C4-C5-O6 166°; C4-C5-O6-H17 75°; C4-C5-C7-O8 -65°; hydrogen bond O6-H···O8 2.22 Å | 0.0 |
| 2 | O1-C2-O3-H13 -1°; O1-C2-C4-C5 -17°; C2-C4-C5-O6 59°; C4-C5-O6-H17 -55°; C4-C5-C7-O8 -60°; hydrogen bond O6-H···O1 2.00 Å | 1.0 |
| 3 | O1-C2-O3-H13 1°; O1-C2-C4-C5 -123°; C2-C4-C5-O6 -73°; C4-C5-O6-H17 48°; C4-C5-C7-O8 -180°; hydrogen bond O8-H···O6 2.19 Å | 1.3 |
| 4 | O1-C2-O3-H13 -2°; O1-C2-C4-C5 44°; C2-C4-C5-O6 -53°; C4-C5-O6-H17 41°; C4-C5-C7-O8 -51°; hydrogen bond O6-H···O1 1.92 Å | 2.7 |
| 5 | O1-C2-O3-H13 0°; O1-C2-C4-C5 46°; C2-C4-C5-O6 65°; C4-C5-O6-H17 73°; C4-C5-C7-O8 -63° | 3.4 |

### O=C(O)C[C@@H](O)[C@@H](O)CC1CC1

| conformer | shape | ΔE (kJ/mol) |
| --- | --- | --- |
| 1 | O1-C2-O3-H13 -1°; O1-C2-C4-C5 -14°; C2-C4-C5-O6 58°; C4-C5-O6-H17 -56°; C4-C5-C7-O8 -63°; hydrogen bond O6-H···O1 2.00 Å | 0.0 |
| 2 | O1-C2-O3-H13 -1°; O1-C2-C4-C5 -10°; C2-C4-C5-O6 61°; C4-C5-O6-H17 -61°; C4-C5-C7-O8 55°; hydrogen bond O6-H···O1 2.08 Å | 2.2 |
| 3 | O1-C2-O3-H13 1°; O1-C2-C4-C5 18°; C2-C4-C5-O6 -58°; C4-C5-O6-H17 54°; C4-C5-C7-O8 57°; hydrogen bond O6-H···O1 2.01 Å | 8.6 |
| 4 | O1-C2-O3-H13 -178°; O1-C2-C4-C5 139°; C2-C4-C5-O6 67°; C4-C5-O6-H17 176°; C4-C5-C7-O8 -178°; hydrogen bond O3-H···O6 1.82 Å | 10.9 |
| 5 | O1-C2-O3-H13 0°; O1-C2-C4-C5 132°; C2-C4-C5-O6 76°; C4-C5-O6-H17 -59°; C4-C5-C7-O8 177°; hydrogen bond O8-H···O6 2.23 Å | 15.5 |